## Geometry (computed, gas phase, Å, at the energy minimum)

20
C7H10N2S
C -0.26 0.04 1.07
H 1.14 -1.85 -3.28
C 1.16 -0.96 -2.65
H -0.66 1.23 2.79
H -2.89 -0.59 1.08
H 1.44 3.25 -0.09
H -0.39 -2.06 1.47
C 0.98 1.22 -0.61
N 0.39 2.35 1.43
H -2.20 -1.59 0.00
N -2.31 -1.42 0.99
S 0.31 -1.43 -1.14
H 0.64 -0.15 -3.15
C 0.36 0.05 -0.19
H 1.48 1.29 -1.57
C -1.00 -1.16 1.60
H 2.19 -0.69 -2.45
H -1.14 -1.04 2.67
C 0.96 2.33 0.23
C -0.20 1.21 1.81
SMILES: CSc1ccncc1CN

23
C7H13NO2
N 0.15 -1.48 -0.55
O -0.60 3.19 3.08
C -0.30 -0.63 0.44
H 1.79 -0.36 -1.31
H 0.05 -0.36 -3.12
C 0.44 0.21 1.18
H 0.22 0.69 3.27
C -0.91 -0.57 -2.63
H -1.23 0.33 -2.11
H -0.44 -2.63 -2.17
H -1.36 -0.70 0.62
C -0.16 1.01 2.29
C 0.14 2.48 2.19
H 2.18 -1.56 -0.06
H 1.77 -2.10 -1.70
H -1.24 0.88 2.33
H -0.32 4.11 2.98
H -1.75 -1.95 -1.20
C -0.77 -1.73 -1.65
O 0.94 3.00 1.46
H -1.63 -0.81 -3.40
H 1.50 0.34 1.00
C 1.54 -1.36 -0.93
SMILES: CCN(C)/C=C/CC(=O)O